Calculated positions (Å), relaxed molecules. Atoms in no particular order

atom  x (Å)  y (Å)  z (Å)
H1    -0.97  2.90   -1.21
H2    1.16   1.26   1.99
H3    1.61   -1.25  1.46
N4    0.44   1.75   -2.20
C5    0.16   -2.67  0.91
C6    -1.43  0.82   -0.90
H7    0.98   3.01   0.32
O8    -0.95  -2.91  1.32
C9    0.76   -1.30  0.77
C10   0.50   1.13   1.14
O11   0.39   2.59   -3.08
H12   0.57   -4.47  0.67
O13   1.14   0.75   -2.21
C14   -0.47  1.96   -0.98
O15   1.02   -3.63  0.54
H16   -2.22  0.79   -1.64
C17   -1.32  -0.14  0.02
H18   -0.70  -0.39  2.02
C19   0.41   2.09   0.23
C20   -0.24  -0.17  1.05
H21   1.18   -1.19  -0.24
H22   -2.03  -0.96  0.03

Bonds of each atom but hydrogen, with their lengths:
N4: O11 1.22, O13 1.22, C14 1.54
C5: O8 1.21, C9 1.50, O15 1.34
C6: C14 1.49, H16 1.08, C17 1.33
O8: C5 1.21
C9: H3 1.10, C5 1.50, C20 1.53, H21 1.10
C10: H2 1.08, C19 1.33, C20 1.50
O11: N4 1.22
O13: N4 1.22
C14: H1 1.09, N4 1.54, C6 1.49, C19 1.50
O15: C5 1.34, H12 0.96
C17: C6 1.33, C20 1.49, H22 1.08
C19: H7 1.09, C10 1.33, C14 1.50
C20: C9 1.53, C10 1.50, C17 1.49, H18 1.10

Double bonds: N4=O11, C5=O8, C6=C17, C10=C19

SMILES: O=C(O)C[C@@H]1C=C[C@H]([N+](=O)[O-])C=C1

Atoms in the order of the SMILES: O8, C5, O15, C9, C20, C17, C6, C14, N4, O11, O13, C19, C10


atom  x (Å)  y (Å)  z (Å)
C1    2.45   -0.73  -0.08
C2    -3.20  1.68   -0.09
H3    0.61   -1.64  0.36
H4    -1.54  -0.46  0.29
C5    0.30   0.45   -0.15
C6    -1.04  0.46   0.00
H7    2.74   -2.79  0.43
S8    -4.17  0.30   0.38
H9    0.80   1.36   -0.44
C10   3.32   -1.92  0.13
C11   1.12   -0.72  0.06
H12   -1.35  2.54   -0.51
C13   -1.86  1.63   -0.22
H14   2.94   0.20   -0.37
H15   -3.73  2.60   -0.27
H16   -5.34  0.93   0.33
H17   3.87   -2.17  -0.78
H18   4.07   -1.73  0.91

Bonds of each atom but hydrogen, with their lengths:
C1: C10 1.49, C11 1.34, H14 1.09
C2: S8 1.75, C13 1.35, H15 1.08
C5: C6 1.35, H9 1.08, C11 1.44
C6: H4 1.09, C5 1.35, C13 1.45
S8: C2 1.75, H16 1.33
C10: C1 1.49, H7 1.09, H17 1.09, H18 1.10
C11: C1 1.34, H3 1.09, C5 1.44
C13: C2 1.35, C6 1.45, H12 1.08

Double bonds: C1=C11, C2=C13, C5=C6

SMILES: C/C=C/C=C/C=C\S

Atoms in the order of the SMILES: C10, C1, C11, C5, C6, C13, C2, S8